Conformers of C=CCOC/C=C\C1CC1, calculated (gas phase, atoms numbered as in the SMILES, hydrogens last, machine-learned potential, ±0.1 kcal/mol):

| conformer | shape | relative energy (kcal/mol) |
| --- | --- | --- |
| 1 | C1-C2-C3-O4 -1°; C2-C3-O4-C5 178°; C3-O4-C5-C6 174°; O4-C5-C6-C7 123°; C6-C7-C8-C9 144° | 0.00 |
| 2 | C1-C2-C3-O4 -129°; C2-C3-O4-C5 -178°; C3-O4-C5-C6 -179°; O4-C5-C6-C7 -106°; C6-C7-C8-C9 45° | 1.55 |
| 3 | C1-C2-C3-O4 0°; C2-C3-O4-C5 -180°; C3-O4-C5-C6 -71°; O4-C5-C6-C7 119°; C6-C7-C8-C9 67° | 1.75 |
| 4 | C1-C2-C3-O4 9°; C2-C3-O4-C5 81°; C3-O4-C5-C6 -178°; O4-C5-C6-C7 138°; C6-C7-C8-C9 -146° | 1.80 |
| 5 | C1-C2-C3-O4 -126°; C2-C3-O4-C5 -178°; C3-O4-C5-C6 176°; O4-C5-C6-C7 130°; C6-C7-C8-C9 -136° | 1.90 |